Reaction enthalpies from bond strengths, calculated (gas phase, 298.15 K, bond dissociation enthalpies in kcal/mol, ±0.6 kcal/mol)

CSc1cccc(NCN(C)C)c1 + hydrogen, [H][H] -> CN(C)CNc1cccc(S)c1 + methane, C; broken S-C in CSc1cccc(NCN(C)C)c1 66.7, H-H in hydrogen, [H][H] 104.1; formed S-H in CN(C)CNc1cccc(S)c1 80.2, C-H in methane, C 104.7; ΔH 170.8 - 184.9 = -14.1 kcal/mol